## Computed proton affinities (gas phase, 298.15 K, from a machine-learned potential, ±0.7 kcal/mol)

### N#Cc1cnc2c(C(OC(F)(F)F)c3cscn3)ccnc2n1

ion formed,atom,proton affinity (kcal/mol)
N#Cc1cnc2c(C(OC(F)(F)F)c3cscn3)cc[nH+]c2n1,N,218.6
N#Cc1cnc2c(C(OC(F)(F)F)c3csc[nH+]3)ccnc2n1,N,215.9
N#Cc1c[nH+]c2c(C(OC(F)(F)F)c3cscn3)ccnc2n1,N,214.0
N#Cc1cnc2c(C(OC(F)(F)F)c3cscn3)ccnc2[nH+]1,N,208.9
[NH+]#Cc1cnc2c(C(OC(F)(F)F)c3cscn3)ccnc2n1,N,189.1

### N#Cc1cncnn1

ion formed,atom,proton affinity (kcal/mol)
N#Cc1cnc[nH+]n1,N,194.7
N#Cc1cncn[nH+]1,N,191.0
N#Cc1c[nH+]cnn1,N,184.7
[NH+]#Cc1cncnn1,N,177.8

### N#Cc1cnnc(C#CC(C(=O)O)C(=O)c2ccc(S)nc2)n1

ion formed,atom,proton affinity (kcal/mol)
N#Cc1cnnc(C#CC(C(=O)O)C(=O)c2ccc(S)[nH+]c2)n1,N,221.8
N#Cc1cn[nH+]c(C#CC(C(=O)O)C(=O)c2ccc(S)nc2)n1,N,211.3
N#Cc1cnnc(C#CC(C(=O)O)C(=[OH+])c2ccc(S)nc2)n1,O,207.3
N#Cc1cnnc(C#CC(C(=O)O)C(=O)c2ccc(S)nc2)[nH+]1,N,201.3
N#Cc1c[nH+]nc(C#CC(C(=O)O)C(=O)c2ccc(S)nc2)n1,N,198.8
N#Cc1cnnc(C#CC(C(=O)O)C(=O)c2ccc([SH2+])nc2)n1,S,192.3
[NH+]#Cc1cnnc(C#CC(C(=O)O)C(=O)c2ccc(S)nc2)n1,N,178.8

### N#Cc1cnnc(C=CC2CCc3n[nH]nc3C2)n1

ion formed,atom,proton affinity (kcal/mol)
N#Cc1cn[nH+]c(C=CC2CCc3n[nH]nc3C2)n1,N,211.1
N#Cc1cnnc(C=CC2CCc3n[nH][nH+]c3C2)n1,N,208.4
N#Cc1cnnc(C=CC2CCc3[nH+][nH]nc3C2)n1,N,206.3
N#Cc1c[nH+]nc(C=CC2CCc3n[nH]nc3C2)n1,N,204.2
N#Cc1cnnc(C=CC2CCc3n[nH]nc3C2)[nH+]1,N,197.1
[NH+]#Cc1cnnc(C=CC2CCc3n[nH]nc3C2)n1,N,180.4

### N#Cc1cnnc(C=O)c1

ion formed,atom,proton affinity (kcal/mol)
N#Cc1cn[nH+]c(C=O)c1,N,201.4
N#Cc1c[nH+]nc(C=O)c1,N,200.3
N#Cc1cnnc(C=[OH+])c1,O,182.2
[NH+]#Cc1cnnc(C=O)c1,N,176.5

### N#Cc1cnnc(NS(=O)(=O)c2nnns2)c1

ion formed,atom,proton affinity (kcal/mol)
N#Cc1cn[nH+]c(NS(=O)(=O)c2nnns2)c1,N,207.5
N#Cc1c[nH+]nc(NS(=O)(=O)c2nnns2)c1,N,206.0
N#Cc1cnnc(NS(=O)(=O)c2[nH+]nns2)c1,N,200.9
N#Cc1cnnc(NS(=O)(=O)c2n[nH+]ns2)c1,N,193.4
N#Cc1cnnc(NS(=O)(=O)c2nn[nH+]s2)c1,N,186.2
[NH+]#Cc1cnnc(NS(=O)(=O)c2nnns2)c1,N,181.1